Bonds broken and formed, calculated (isolated molecules, 298.15 K, bond dissociation enthalpies in kJ/mol, ±2 kJ/mol)

COC(=O)C1CCN(OC(C)=O)C(=O)C1 + chlorine, ClCl -> COC(=O)C1CC(=O)N(OC(C)=O)CC1Cl + hydrogen chloride, Cl: ΔH -114 kJ/mol
  broken: C-H in COC(=O)C1CCN(OC(C)=O)C(=O)C1 422, Cl-Cl in chlorine, ClCl 242
  formed: C-Cl in COC(=O)C1CC(=O)N(OC(C)=O)CC1Cl 347, H-Cl in hydrogen chloride, Cl 431

COC(=O)C1CCN(S)C(=O)C1 + chloromethane, CCl -> COC(=O)C1CCN(SC)C(=O)C1 + hydrogen chloride, Cl: ΔH -39 kJ/mol
  broken: S-H in COC(=O)C1CCN(S)C(=O)C1 317, C-Cl in chloromethane, CCl 350
  formed: S-C in COC(=O)C1CCN(SC)C(=O)C1 275, H-Cl in hydrogen chloride, Cl 431

COC(=O)N1CCC(C#N)CC1=O + chloromethane, CCl -> acetonitrile, CC#N + COC(=O)N1CCC(Cl)CC1=O: ΔH -22 kJ/mol
  broken: C-C in COC(=O)N1CCC(C#N)CC1=O 487, C-Cl in chloromethane, CCl 350
  formed: C-C in acetonitrile, CC#N 512, C-Cl in COC(=O)N1CCC(Cl)CC1=O 347

COC(=O)N1CCC(C)CC1=O + ammonia, N -> CON + CC1CCN(C=O)C(=O)C1: ΔH 213 kJ/mol
  broken: O-C in COC(=O)N1CCC(C)CC1=O 401, N-H in ammonia, N 449
  formed: O-N in CON 231, C-H in CC1CCN(C=O)C(=O)C1 406